## Conformers (computed, gas phase, atoms numbered as in the SMILES, hydrogens last, from a machine-learned potential, ±0.1 kcal/mol)

### N#CC[C@H](O)C(=O)O

conformer	shape	ΔE (kcal/mol)
1	C2-C3-C4-O5 68°; C3-C4-O5-H12 -120°; C3-C4-C6-O7 124°; C4-C6-O8-H13 179°; hydrogen bond O5-H···O7 2.07 Å	0.00
2	C2-C3-C4-O5 -61°; C3-C4-O5-H12 -121°; C3-C4-C6-O7 120°; C4-C6-O8-H13 -179°; hydrogen bond O5-H···O7 2.07 Å	1.00
3	C2-C3-C4-O5 64°; C3-C4-O5-H12 -146°; C3-C4-C6-O7 -43°; C4-C6-O8-H13 179°	2.48
4	C2-C3-C4-O5 -67°; C3-C4-O5-H12 -175°; C3-C4-C6-O7 -24°; C4-C6-O8-H13 178°	2.56
5	C2-C3-C4-O5 -170°; C3-C4-O5-H12 -123°; C3-C4-C6-O7 118°; C4-C6-O8-H13 4°; hydrogen bond O5-H···O7 1.98 Å	2.85

### NC[C@H]1CCC=C[C@@H]1C(F)F

conformer	shape	ΔE (kcal/mol)
1	H12-N1-C2-C3 169°; N1-C2-C3-C4 170°; C7-C8-C9-F10 -63°	0.00
2	H12-N1-C2-C3 -65°; N1-C2-C3-C4 171°; C7-C8-C9-F10 -64°	0.04
3	H12-N1-C2-C3 70°; N1-C2-C3-C4 -68°; C7-C8-C9-F10 -63°	0.10
4	H12-N1-C2-C3 70°; N1-C2-C3-C4 67°; C7-C8-C9-F10 59°	0.76
5	H12-N1-C2-C3 -61°; N1-C2-C3-C4 66°; C7-C8-C9-F10 -59°	0.98

### C=C[C@H](C)CCBr

conformer	shape	ΔE (kcal/mol)
1	C1-C2-C3-C4 -125°; C2-C3-C5-C6 -61°; C3-C5-C6-Br7 -65°	0.00
2	C1-C2-C3-C4 -119°; C2-C3-C5-C6 -62°; C3-C5-C6-Br7 -178°	0.67
3	C1-C2-C3-C4 -121°; C2-C3-C5-C6 177°; C3-C5-C6-Br7 60°	1.03
4	C1-C2-C3-C4 4°; C2-C3-C5-C6 -174°; C3-C5-C6-Br7 62°	1.14
5	C1-C2-C3-C4 -120°; C2-C3-C5-C6 -175°; C3-C5-C6-Br7 176°	1.65

### C[Si](C)(C)OCc1cccc2nc(CO[C@H]3CCCCN3)ccc12

conformer	shape	ΔE (kcal/mol)
1	C1-Si2-O5-C6 178°; Si2-O5-C6-C7 176°; O5-C6-C7-C8 -117°; N12-C13-C14-O15 -113°; C13-C14-O15-C16 93°; O15 on C16 axial	0.00
2	C1-Si2-O5-C6 -54°; Si2-O5-C6-C7 -167°; O5-C6-C7-C8 -113°; N12-C13-C14-O15 148°; C13-C14-O15-C16 -74°; O15 on C16 equatorial	2.30
3	C1-Si2-O5-C6 -58°; Si2-O5-C6-C7 174°; O5-C6-C7-C8 -115°; N12-C13-C14-O15 -83°; C13-C14-O15-C16 -59°; O15 on C16 equatorial	3.82
4	C1-Si2-O5-C6 -173°; Si2-O5-C6-C7 -164°; O5-C6-C7-C8 2°; N12-C13-C14-O15 -169°; C13-C14-O15-C16 75°; O15 on C16 equatorial	4.45
5	C1-Si2-O5-C6 -175°; Si2-O5-C6-C7 -166°; O5-C6-C7-C8 117°; N12-C13-C14-O15 -162°; C13-C14-O15-C16 72°; O15 on C16 equatorial	4.47

### C#Cc1nc2ccc(OC(C)=O)cc2[nH]1

conformer	shape	ΔE (kcal/mol)
1	C7-C8-O9-C10 -129°; C8-O9-C10-C11 179°	0.00
2	C7-C8-O9-C10 -90°; C8-O9-C10-C11 0°	3.81

### O=C(O)C/C=N/OC(=O)CCCl

conformer	shape	ΔE (kcal/mol)
1	O1-C2-O3-H13 0°; O1-C2-C4-C5 6°; C2-C4-C5-N6 128°; C5-N6-O7-C8 180°; N6-O7-C8-O9 1°	0.00
2	O1-C2-O3-H13 1°; O1-C2-C4-C5 -4°; C2-C4-C5-N6 -127°; C5-N6-O7-C8 -174°; N6-O7-C8-O9 1°	0.01
3	O1-C2-O3-H13 0°; O1-C2-C4-C5 -5°; C2-C4-C5-N6 -127°; C5-N6-O7-C8 -177°; N6-O7-C8-O9 -179°	0.14
4	O1-C2-O3-H13 0°; O1-C2-C4-C5 -7°; C2-C4-C5-N6 -130°; C5-N6-O7-C8 172°; N6-O7-C8-O9 -4°	0.18
5	O1-C2-O3-H13 0°; O1-C2-C4-C5 149°; C2-C4-C5-N6 -122°; C5-N6-O7-C8 -179°; N6-O7-C8-O9 1°	1.04